Calculated isomers (gas phase, 298.15 K, machine-learned potential, ±0.9 kJ/mol)

C8H15NO2

isomer,ΔH relative to the lowest isomer listed (kJ/mol)
COCC/C(=N/O)C1CCC1,6.0
COCC/C(=N\O)C1CCC1,0.0

C7H5N3O

isomer,ΔH relative to the lowest isomer listed (kJ/mol)
C#Cc1nccc(/C=N\O)n1,8.5
C#Cc1nccc(/C=N/O)n1,0.0

C4H11NOSSi

isomer,ΔH relative to the lowest isomer listed (kJ/mol)
CO/C(CS)=N/C[SiH3],95.0
NCCC(=S)OC[SiH3],88.1
CSCC(=N)OC[SiH3],72.4
NCCC(=O)SC[SiH3],11.0
NCCSC(=O)C[SiH3],4.1
CN(CS)C(=O)C[SiH3],0.0

C4H4ClNO4S

isomer,ΔH relative to the lowest isomer listed (kJ/mol)
O=C[C@H]1SCO[C@@]1(Cl)[N+](=O)[O-],6.1
O=C[C@H]1SCO[C@]1(Cl)[N+](=O)[O-],0.0